Distorted molecules: calculated positions (Å), displacements from the relaxed shape (Å), forces (eV/Å, ±0.009) and work on the way back, half of force times distance (eV); atoms in the order of the SMILES, hydrogens last

# C[C@H](N=O)S(C)(=O)=O

C1: at (1.452, -1.354, 0.281); moved by (-0.030, -0.088, -0.078); force (0.678, 7.804, 5.287); work (0.560)
C2: at (0.073, -0.664, 0.161); moved by (-0.051, 0.087, 0.209); force (9.579, 3.106, -8.135); work (0.959)
N3: at (-0.081, -0.843, -1.445); moved by (0.099, -0.046, 0.073); force (1.135, -0.694, -4.649); work (0.098)
O4: at (0.868, -1.272, -2.324); moved by (0.165, 0.008, -0.149); force (-3.767, 2.059, 5.816); work (0.736)
S5: at (-0.040, 1.143, 0.506); moved by (0.010, 0.167, 0.062); force (-11.989, -11.890, 2.703); work (0.969)
C6: at (-1.746, 1.323, 0.152); moved by (-0.050, -0.064, 0.184); force (5.684, 5.339, -8.767); work (1.120)
O7: at (0.883, 1.668, -0.192); moved by (0.021, -0.069, 0.163); force (11.124, 8.485, -10.055); work (0.995)
O8: at (0.020, 1.093, 1.834); moved by (-0.014, 0.086, -0.039); force (0.639, 0.986, 9.811); work (0.153)
H9: at (1.511, -1.094, 1.393); moved by (-0.080, 0.096, -0.044); force (0.673, -1.403, -0.418); work (0.085)
H10: at (2.268, -0.560, 0.038); moved by (0.001, 0.130, 0.162); force (-1.194, -2.077, -0.748); work (0.196)
H11: at (1.579, -2.347, 0.156); moved by (-0.003, -0.041, 0.099); force (0.205, -2.817, -1.030); work (-0.006)
H12: at (-0.595, -1.236, 0.419); moved by (0.110, 0.042, -0.011); force (-7.467, -5.283, 3.191); work (0.539)
H13: at (-1.839, 2.419, 0.185); moved by (-0.018, -0.016, -0.051); force (-0.565, -0.215, 0.242); work (-0.001)
H14: at (-1.676, 1.151, -1.122); moved by (0.122, -0.096, -0.019); force (-0.843, 0.108, 3.525); work (0.090)
H15: at (-2.437, 0.840, 0.606); moved by (-0.043, 0.071, 0.082); force (-3.892, -3.509, 3.223); work (-0.091)

Sum of the work: 6.402 eV. Energy above the relaxed shape: 6.444 eV

# COC(=O)[C@H]1CC[C@@H](N(C)C)C1

C1: at (0.817, 2.736, -3.357); moved by (0.000, 0.000, 0.000); force (-0.005, -0.005, -0.039); work (0.000)
O2: at (-0.045, 2.163, -2.369); moved by (0.000, 0.000, 0.000); force (-0.010, 0.011, -0.001); work (0.000)
C3: at (-0.043, 0.818, -2.336); moved by (0.000, 0.000, 0.000); force (-0.026, 0.036, 0.031); work (0.000)
O4: at (0.617, 0.144, -3.084); moved by (0.000, 0.000, 0.000); force (0.034, -0.036, -0.036); work (0.000)
C5: at (-0.936, 0.314, -1.233); moved by (0.000, 0.000, 0.000); force (-0.009, -0.021, 0.017); work (0.000)
C6: at (-1.090, -1.215, -1.244); moved by (0.000, 0.000, 0.000); force (0.016, -0.008, -0.029); work (0.000)
C7: at (-0.209, -1.709, -0.100); moved by (0.000, 0.000, 0.000); force (-0.006, 0.029, 0.041); work (0.000)
C8: at (-0.381, -0.628, 0.964); moved by (0.000, 0.000, 0.000); force (-0.055, 0.085, 0.037); work (0.000)
N9: at (0.622, -0.667, 2.018); moved by (0.000, 0.000, 0.000); force (0.060, -1.079, 0.167); work (0.000)
C10: at (0.594, -1.938, 2.720); moved by (0.000, 0.000, 0.000); force (0.093, -0.555, -0.250); work (0.000)
C11: at (0.399, 0.315, 3.019); moved by (-0.011, -0.097, 0.050); force (0.307, 4.426, -2.481); work (0.278)
C12: at (-0.318, 0.666, 0.147); moved by (0.000, 0.000, 0.000); force (-0.018, 0.023, 0.022); work (0.000)
H13: at (1.842, 2.413, -3.200); moved by (0.000, 0.000, 0.000); force (-0.007, 0.002, 0.005); work (0.000)
H14: at (0.500, 2.437, -4.354); moved by (0.000, 0.000, 0.000); force (0.015, 0.006, 0.033); work (0.000)
H15: at (0.729, 3.810, -3.234); moved by (0.000, 0.000, 0.000); force (0.000, -0.010, -0.001); work (0.000)
H16: at (-1.897, 0.814, -1.350); moved by (0.000, 0.000, 0.000); force (0.005, 0.004, -0.004); work (0.000)
H17: at (-2.131, -1.475, -1.049); moved by (0.000, 0.000, 0.000); force (-0.002, -0.001, 0.009); work (0.000)
H18: at (-0.809, -1.639, -2.206); moved by (0.000, 0.000, 0.000); force (-0.002, 0.009, 0.017); work (0.000)
H19: at (0.840, -1.731, -0.405); moved by (0.000, 0.000, 0.000); force (0.015, -0.003, -0.009); work (0.000)
H20: at (-0.491, -2.703, 0.241); moved by (0.000, 0.000, 0.000); force (0.005, -0.013, -0.001); work (0.000)
H21: at (-1.393, -0.729, 1.403); moved by (0.000, 0.000, 0.000); force (0.017, -0.005, -0.008); work (0.000)
H22: at (0.855, -2.751, 2.047); moved by (0.000, 0.000, 0.000); force (-0.005, -0.054, 0.036); work (0.000)
H23: at (1.325, -1.917, 3.527); moved by (0.000, 0.000, 0.000); force (-0.019, -0.005, -0.037); work (0.000)
H24: at (-0.396, -2.151, 3.158); moved by (0.000, 0.000, 0.000); force (0.022, 0.014, -0.017); work (0.000)
H25: at (0.515, 1.377, 2.480); moved by (0.000, 0.000, 0.000); force (-0.256, -1.968, 1.173); work (0.000)
H26: at (1.158, 0.349, 3.758); moved by (0.000, 0.000, 0.000); force (0.599, -0.433, 0.798); work (0.000)
H27: at (-0.588, 0.364, 3.435); moved by (0.000, 0.000, 0.000); force (-0.792, -0.455, 0.528); work (0.000)
H28: at (0.734, 0.938, 0.039); moved by (0.000, 0.000, 0.000); force (0.011, 0.007, 0.004); work (0.000)
H29: at (-0.832, 1.502, 0.614); moved by (0.000, 0.000, 0.000); force (0.015, -0.001, -0.004); work (0.000)

Sum of the work: 0.278 eV. Energy above the relaxed shape: 0.299 eV